Geometry, calculated (gas phase, Å, at the energy minimum)

26
C8H11F3O3S
F -3.499 -0.548 0.431
H -0.682 0.063 1.887
S 1.284 1.876 0.987
H 2.939 2.239 -0.643
O 1.325 1.662 2.406
F -3.114 -2.666 0.335
C 0.736 0.310 0.289
H -1.663 -2.142 -1.678
H 0.186 -0.921 -2.898
H -1.324 0.900 0.476
C -2.630 -1.501 0.785
H -0.633 -2.074 0.593
C -0.692 0.071 0.799
C 0.166 -1.012 -1.814
C -1.244 -1.238 0.242
O 0.461 2.913 0.444
C -1.252 -1.216 -1.283
C 0.821 0.217 -1.231
H 1.401 -0.452 0.708
H -1.892 -0.400 -1.624
F -2.631 -1.564 2.121
O 1.389 1.036 -1.914
H 0.783 -1.872 -1.534
H 3.532 1.236 0.732
H 3.291 2.987 0.953
C 2.941 2.098 0.432

Structure: CS(=O)(=O)[C@H]1C[C@@H](C(F)(F)F)CCC1=O

23
C5H12BO3PS
H -1.001 2.932 -1.384
O 0.701 2.115 1.427
P 0.523 -1.351 0.482
C 1.400 -2.949 0.295
O -0.912 0.960 -0.721
H 2.413 -2.771 -0.061
H 0.688 1.170 1.233
O -0.070 4.250 0.836
H -0.589 -1.397 -1.711
H -1.860 -1.124 0.819
H -1.171 -2.336 1.904
H 0.885 -3.614 -0.400
B -0.072 2.904 0.643
C -1.160 -1.955 0.884
C -1.088 2.369 -0.456
C 0.170 0.580 -1.399
H 0.538 4.507 1.532
H -2.114 2.446 -0.098
S 1.251 1.578 -2.101
H 1.177 -1.226 -1.879
C 0.304 -0.908 -1.316
H 1.464 -3.436 1.268
H -1.477 -2.746 0.203

Structure: CP(C)CC(=S)OCB(O)O